Calculated electron affinities of radicals (isolated molecules, 298.15 K, from a machine-learned potential, ±2 kJ/mol)

radical: anion; electron affinity (kJ/mol)
COC(=O)[CH]CC(C)Cl: COC(=O)[CH-]CC(C)Cl; 191.1